Conformers (computed, isolated molecules, atoms numbered as in the SMILES, hydrogens last, from a machine-learned potential, ±0.4 kJ/mol)

NC[C@H](C=O)NC(=O)c1ccccc1:

conformer,shape,energy above the lowest (kJ/mol)
1,H15-N1-C2-C3 67°; N1-C2-C3-C4 57°; C2-C3-C4-O5 -131°; C2-C3-N6-C7 -80°; C3-N6-C7-O8 7°,0.0
2,H15-N1-C2-C3 165°; N1-C2-C3-C4 -70°; C2-C3-C4-O5 -124°; C2-C3-N6-C7 -77°; C3-N6-C7-O8 6°,3.6
3,H15-N1-C2-C3 -60°; N1-C2-C3-C4 66°; C2-C3-C4-O5 -116°; C2-C3-N6-C7 -76°; C3-N6-C7-O8 5°,4.7
4,H15-N1-C2-C3 49°; N1-C2-C3-C4 178°; C2-C3-C4-O5 -119°; C2-C3-N6-C7 -97°; C3-N6-C7-O8 10°,5.3
5,H15-N1-C2-C3 63°; N1-C2-C3-C4 -72°; C2-C3-C4-O5 -122°; C2-C3-N6-C7 -81°; C3-N6-C7-O8 6°,10.0

CSC1C=CCC=C1:

conformer,shape,energy above the lowest (kJ/mol)
1,C1-S2-C3-C4 -63°,0.0
2,C1-S2-C3-C4 -75°,11.2

O=C(CS)C(=O)COC(F)(F)F:

conformer,shape,energy above the lowest (kJ/mol)
1,O1-C2-C3-S4 -108°; C2-C3-S4-H15 -79°; O1-C2-C5-O6 -167°; C2-C5-C7-O8 -180°; C5-C7-O8-C9 -94°,0.0
2,O1-C2-C3-S4 105°; C2-C3-S4-H15 78°; O1-C2-C5-O6 172°; C2-C5-C7-O8 -180°; C5-C7-O8-C9 -96°,0.1
3,O1-C2-C3-S4 -107°; C2-C3-S4-H15 -78°; O1-C2-C5-O6 -171°; C2-C5-C7-O8 180°; C5-C7-O8-C9 179°,0.2
4,O1-C2-C3-S4 -16°; C2-C3-S4-H15 34°; O1-C2-C5-O6 -179°; C2-C5-C7-O8 179°; C5-C7-O8-C9 96°,4.8
5,O1-C2-C3-S4 -18°; C2-C3-S4-H15 36°; O1-C2-C5-O6 179°; C2-C5-C7-O8 -179°; C5-C7-O8-C9 -176°,5.1

CNC[Si](C)(C)c1cc2c(cc1C)[C@H](Cl)[C@@H](C(=O)OC)CC2:

conformer,shape,energy above the lowest (kJ/mol)
1,C1-N2-C3-Si4 -178°; N2-C3-Si4-C5 -70°; C3-Si4-C7-C8 -108°; C14-C16-C17-O18 -6°; C16-C17-O19-C20 178°,0.0
2,C1-N2-C3-Si4 -175°; N2-C3-Si4-C5 -56°; C3-Si4-C7-C8 16°; C14-C16-C17-O18 40°; C16-C17-O19-C20 -177°,3.6
3,C1-N2-C3-Si4 -178°; N2-C3-Si4-C5 62°; C3-Si4-C7-C8 10°; C14-C16-C17-O18 144°; C16-C17-O19-C20 -178°,6.2
4,C1-N2-C3-Si4 -175°; N2-C3-Si4-C5 168°; C3-Si4-C7-C8 13°; C14-C16-C17-O18 -137°; C16-C17-O19-C20 179°,6.7
5,C1-N2-C3-Si4 -179°; N2-C3-Si4-C5 68°; C3-Si4-C7-C8 -109°; C14-C16-C17-O18 -140°; C16-C17-O19-C20 179°,7.7